# Bond dissociation enthalpies of CC(C)(C)CC=CCC1CC1 (calculated, gas phase, 298.15 K, from a machine-learned potential, ±0.5 kcal/mol)

bond: radicals formed | bond dissociation enthalpy (kcal/mol)
C-H: CC(C)(C)CC=CCC1[CH]C1 + hydrogen atom, [H] | 108.6
C-H: CC(C)(C)CC=[C]CC1CC1 + hydrogen atom, [H] | 108.3
C-H: CC(C)(C)C[C]=CCC1CC1 + hydrogen atom, [H] | 107.7
C-H: CC(C)(C)CC=CC[C]1CC1 + hydrogen atom, [H] | 106.4
C-H: [CH2]C(C)(C)CC=CCC1CC1 + hydrogen atom, [H] | 102.2
C-C: [CH2]C(C)(C)C + [CH]=CCC1CC1 | 101.5
C-C: [CH]=CCC(C)(C)C + [CH2]C1CC1 | 98.3
C-C: methyl radical, [CH3] + C[C](C)CC=CCC1CC1 | 87.6
C-H: CC(C)(C)[CH]C=CCC1CC1 + hydrogen atom, [H] | 86.2
C-C: [CH2]C=CCC(C)(C)C + [CH]1CC1 | 83.7
C-H: CC(C)(C)CC=C[CH]C1CC1 + hydrogen atom, [H] | 83.5
C-C: tert-butyl radical, C[C](C)C + [CH2]C=CCC1CC1 | 72.3